# Heats of reaction (computed, isolated molecules, 298.15 K, from a machine-learned potential, ±0.7 kcal/mol)

reaction	reaction enthalpy (kcal/mol)
COCOS(=O)(=O)O + chlorine, ClCl → O=S(=O)(O)OCOCCl + hydrogen chloride, Cl	-27.5
COCOS(=O)(=O)O + chlorine, ClCl → COC(Cl)OS(=O)(=O)O + hydrogen chloride, Cl	-27.2
COCOS(=O)(=O)O + water, O → COCO + O=S(=O)(O)O	4.3
C#Cc1ccc(N(C)C)[nH]1 + hydrogen, [H][H] → C=Cc1ccc(N(C)C)[nH]1	-42.1
C#Cc1ccc(N(C)C)[nH]1 + chlorine, ClCl → C#Cc1ccc(N(C)CCl)[nH]1 + hydrogen chloride, Cl	-33.5
C#Cc1ccc(N(C)C)[nH]1 + chlorine, ClCl → C#Cc1[nH]c(N(C)C)cc1Cl + hydrogen chloride, Cl	-27.4
C#Cc1ccc(N(C)C)[nH]1 + methane, C → acetylene, C#C + Cc1ccc(N(C)C)[nH]1	9.1
C#Cc1ccc(N(C)C)[nH]1 + nitric acid, O[N+](=O)[O-] → C#Cc1[nH]c(N(C)C)cc1[N+](=O)[O-] + water, O	-29.2
C#Cc1ccc(N(C)C)[nH]1 + nitric acid, O[N+](=O)[O-] → C#Cc1cc([N+](=O)[O-])c(N(C)C)[nH]1 + water, O	-29.5
C#Cc1ccc(N(C)C)[nH]1 + chlorine, ClCl → C#Cc1cc(Cl)c(N(C)C)[nH]1 + hydrogen chloride, Cl	-26.6
C=CC=Cc1ccccc1 + hydrogen, [H][H] → C=CCCc1ccccc1	-21.5
C=CC=Cc1ccccc1 + chlorine, ClCl → C=CC=Cc1cccc(Cl)c1 + hydrogen chloride, Cl	-29.5
C=CC=Cc1ccccc1 + nitric acid, O[N+](=O)[O-] → C=CC=Cc1ccccc1[N+](=O)[O-] + water, O	-26.8
C=CC=Cc1ccccc1 + 1,3-butadiene, C=CC=C → C=CC1CC=CCC1c1ccccc1	-32.4
C=CC=Cc1ccccc1 + ethylene, C=C → C1=CC(c2ccccc2)CCC1	-36.4
C=CC=Cc1ccccc1 + water, O → CC(O)C=Cc1ccccc1	-7.7
C=CC=Cc1ccccc1 + hydrogen chloride, Cl → ClCCC=Cc1ccccc1	-10.0
C=CC=Cc1ccccc1 + nitric acid, O[N+](=O)[O-] → C=CC=Cc1ccc([N+](=O)[O-])cc1 + water, O	-30.9
C[Si](C)(C)C(N)Cc1ccc(F)cc1 + chlorine, ClCl → C[Si](C)(CCl)C(N)Cc1ccc(F)cc1 + hydrogen chloride, Cl	-26.0
C[Si](C)(C)C(N)Cc1ccc(F)cc1 + chlorine, ClCl → C[Si](C)(C)C(N)Cc1ccc(F)c(Cl)c1 + hydrogen chloride, Cl	-26.9
C[Si](C)(C)C(N)Cc1ccc(F)cc1 + nitric acid, O[N+](=O)[O-] → C[Si](C)(C)C(N)Cc1ccc(F)c([N+](=O)[O-])c1 + water, O	-23.3
C[Si](C)(C)C(N)Cc1ccc(F)cc1 + methane, C → CC(N)[Si](C)(C)C + Cc1ccc(F)cc1	4.3
C[Si](C)(C)C(N)Cc1ccc(F)cc1 + methane, C → CCc1ccc(F)cc1 + C[Si](C)(C)CN	5.7
C[Si](C)(C)C(N)Cc1ccc(F)cc1 + nitric acid, O[N+](=O)[O-] → C[Si](C)(C)C(N)Cc1ccc(F)cc1[N+](=O)[O-] + water, O	-27.2
C[Si](C)(C)C(N)Cc1ccc(F)cc1 + chlorine, ClCl → C[Si](C)(C)C(N)(Cl)Cc1ccc(F)cc1 + hydrogen chloride, Cl	-38.0
C[Si](C)(C)C(N)Cc1ccc(F)cc1 + chlorine, ClCl → C[Si](C)(C)C(N)Cc1ccc(F)cc1Cl + hydrogen chloride, Cl	-29.5
COC(=O)C1CCN(OC(C)=O)CC1 + chlorine, ClCl → COC(=O)C1CCN(OC(C)=O)C(Cl)C1 + hydrogen chloride, Cl	-33.5
COC(=O)C1CCN(OC(C)=O)CC1 + water, O → CC(=O)ON1CCC(C(=O)O)CC1 + methanol, CO	4.8
COC(=O)C1CCN(OC(C)=O)CC1 + methane, C → ethane, CC + COC(=O)C1CCN(OC=O)CC1	9.1
COC(=O)C1CCN(OC(C)=O)CC1 + chlorine, ClCl → COC(=O)C1CCN(OC(C)=O)CC1Cl + hydrogen chloride, Cl	-30.1
C=C(C)C(Cl)CCS(C)(=O)=O + hydrogen bromide, Br → CC(C)(Br)C(Cl)CCS(C)(=O)=O	-17.9
C=C(C)C(Cl)CCS(C)(=O)=O + methane, C → C=C(C)C(C)Cl + CCS(C)(=O)=O	2.6
C=C(C)C(Cl)CCS(C)(=O)=O → C=C(C)C=CCS(C)(=O)=O + hydrogen chloride, Cl	10.2
C=C(C)C(Cl)CCS(C)(=O)=O + hydrogen bromide, Br → CC(CBr)C(Cl)CCS(C)(=O)=O	-15.9
C=C(C)C(Cl)CCS(C)(=O)=O + chlorine, ClCl → C=C(C)C(Cl)CC(Cl)S(C)(=O)=O + hydrogen chloride, Cl	-26.8
C=C(C)C(Cl)CCS(C)(=O)=O + hydrogen, [H][H] → CC(C)C(Cl)CCS(C)(=O)=O	-29.0
C=C(C)C(Cl)CCS(C)(=O)=O + water, O → CC(CO)C(Cl)CCS(C)(=O)=O	-9.0
C=C(C)C(Cl)CCS(C)(=O)=O + water, O → C=C(C)C(O)CCS(C)(=O)=O + hydrogen chloride, Cl	4.2
COS(=O)(=O)c1cccc(C(F)(F)F)c1 + water, O → methanol, CO + O=S(=O)(O)c1cccc(C(F)(F)F)c1	5.7
COS(=O)(=O)c1cccc(C(F)(F)F)c1 + chlorine, ClCl → COS(=O)(=O)c1ccc(Cl)c(C(F)(F)F)c1 + hydrogen chloride, Cl	-24.7
COS(=O)(=O)c1cccc(C(F)(F)F)c1 + nitric acid, O[N+](=O)[O-] → COS(=O)(=O)c1cccc(C(F)(F)F)c1[N+](=O)[O-] + water, O	-15.5
COS(=O)(=O)c1cccc(C(F)(F)F)c1 + nitric acid, O[N+](=O)[O-] → COS(=O)(=O)c1ccc([N+](=O)[O-])c(C(F)(F)F)c1 + water, O	-19.0
COS(=O)(=O)c1cccc(C(F)(F)F)c1 + chlorine, ClCl → O=S(=O)(OCCl)c1cccc(C(F)(F)F)c1 + hydrogen chloride, Cl	-27.9
COS(=O)(=O)c1cccc(C(F)(F)F)c1 + chlorine, ClCl → COS(=O)(=O)c1cc(Cl)cc(C(F)(F)F)c1 + hydrogen chloride, Cl	-26.4
COS(=O)(=O)c1cccc(C(F)(F)F)c1 + methane, C → COS(=O)(=O)c1cccc(C)c1 + fluoroform, FC(F)F	3.4
CS(=O)(=O)CNC(=O)OCC(=O)O + methanol, CO → COC(=O)COC(=O)NCS(C)(=O)=O + water, O	-5.4
CS(=O)(=O)CNC(=O)OCC(=O)O + chlorine, ClCl → CS(=O)(=O)CNC(=O)OC(Cl)C(=O)O + hydrogen chloride, Cl	-23.6
CS(=O)(=O)CNC(=O)OCC(=O)O + methylamine, CN → CNC(=O)COC(=O)NCS(C)(=O)=O + water, O	-7.3
CS(=O)(=O)CNC(=O)OCC(=O)O → COC(=O)NCS(C)(=O)=O + carbon dioxide, O=C=O	-6.1
CS(=O)(=O)CNC(=O)OCC(=O)O + methane, C → acetic acid, CC(=O)O + COC(=O)NCS(C)(=O)=O	3.0
CS(=O)(=O)CNC(=O)OCC(=O)O + methane, C → CCOC(=O)NCS(C)(=O)=O + formic acid, O=CO	7.2
CS(=O)(=O)CNC(=O)OCC(=O)O + chlorine, ClCl → CS(=O)(=O)C(Cl)NC(=O)OCC(=O)O + hydrogen chloride, Cl	-24.0
CS(=O)(=O)CNC(=O)OCC(=O)O + water, O → CS(=O)(=O)CNC(=O)O + O=C(O)CO	2.7
NC(=O)C1CCCC1C1CC1 + water, O → ammonia, N + O=C(O)C1CCCC1C1CC1	1.1
NC(=O)C1CCCC1C1CC1 + hydrogen, [H][H] → CCCC1CCCC1C(N)=O	-35.4
NC(=O)C1CCCC1C1CC1 + hydrogen, [H][H] → CC(C)C1CCCC1C(N)=O	-36.9
NC(=O)C1CCCC1C1CC1 + methane, C → CC1CCCC1C1CC1 + formamide, NC=O	9.3
NC(=O)C1CCCC1C1CC1 + chlorine, ClCl → NC(=O)C1(Cl)CCCC1C1CC1 + hydrogen chloride, Cl	-32.8
NC(=O)C1CCCC1C1CC1 + chlorine, ClCl → NC(=O)C1CCCC1C1CC1Cl + hydrogen chloride, Cl	-29.4
CNS(=O)(=O)CC=O + methanol, CO → CNS(=O)(=O)CC(O)OC	-17.3
CNS(=O)(=O)CC=O + hydrogen, [H][H] → CNS(=O)(=O)CCO	-21.0
CNS(=O)(=O)CC=O + methane, C → formaldehyde, C=O + CCS(=O)(=O)NC	7.5
CNS(=O)(=O)CC=O + methylamine, CN → CN=CCS(=O)(=O)NC + water, O	-7.5
CNS(=O)(=O)CC=O + chlorine, ClCl → CNS(=O)(=O)C(Cl)C=O + hydrogen chloride, Cl	-23.2
CNS(=O)(=O)CC=O + hydroxylamine, NO → CNS(=O)(=O)CC=NO + water, O	-14.7
CNS(=O)(=O)CC=O + water, O → CNS(=O)(=O)CC(O)O	-12.4
CNS(=O)(=O)CC=O + hydrogen peroxide, OO → CNS(=O)(=O)CC(=O)O + water, O	-88.3
C=Cc1c(N)cnn1C + 1,3-butadiene, C=CC=C → Cn1ncc(N)c1C1CC=CCC1	-36.1
C=Cc1c(N)cnn1C + hydrogen chloride, Cl → Cn1ncc(N)c1CCCl	-12.3
C=Cc1c(N)cnn1C + hydrogen bromide, Br → Cn1ncc(N)c1CCBr	-14.5
C=Cc1c(N)cnn1C + chlorine, ClCl → C=Cc1c(N)c(Cl)nn1C + hydrogen chloride, Cl	-29.2
C=Cc1c(N)cnn1C + hydrogen chloride, Cl → CC(Cl)c1c(N)cnn1C	-13.3
C=Cc1c(N)cnn1C + water, O → CC(O)c1c(N)cnn1C	-8.7
C=Cc1c(N)cnn1C + hydrogen bromide, Br → CC(Br)c1c(N)cnn1C	-15.9
C=Cc1c(N)cnn1C + hydrogen, [H][H] → CCc1c(N)cnn1C	-27.3
C#CC(CCO)C(=O)NCC=C + 1,3-butadiene, C=CC=C → C#CC(CCO)C(=O)NCC1CC=CCC1	-41.1
C#CC(CCO)C(=O)NCC=C + hydrogen, [H][H] → C=CCNC(=O)C(C=C)CCO	-38.7
C#CC(CCO)C(=O)NCC=C + water, O → C#CC(CCO)C(=O)NCCCO	-10.1
C#CC(CCO)C(=O)NCC=C + water, O → C#CC(CCO)C(=O)NCC(C)O	-12.1
C#CC(CCO)C(=O)NCC=C + water, O → C#CC(CCO)C(=O)O + C=CCN	11.0
C#CC(CCO)C(=O)NCC=C + hydrogen, [H][H] → C#CC(CCO)C(=O)NCCC	-31.2
C#CC(CCO)C(=O)NCC=C + methane, C → C#CCCCO + C=CCNC(C)=O	5.8
C#CC(CCO)C(=O)NCC=C → C#CC(CC=O)C(=O)NCC=C + hydrogen, [H][H]	19.2